# Calculated proton affinities (isolated molecules, 298.15 K, from a machine-learned potential, ±2 kJ/mol)

## NCc1cccc(CC(N)=O)c1

ion formed: atom; proton affinity (kJ/mol)
NC(=O)Cc1cccc(C[NH3+])c1: N; 957.2
NCc1cccc(CC(N)=[OH+])c1: O; 909.7

## NCc1cccc(CCO)c1

[NH3+]Cc1cccc(CCO)c1: N; 939.3
NCc1cccc(CC[OH2+])c1: O; 829.5